**Reaction enthalpies from bond strengths, calculated (isolated molecules, 298.15 K, bond dissociation enthalpies in kJ/mol, from a machine-learned potential, ±2 kJ/mol)**

CCc1cccc(C=CCO)c1 + O → CO + Cc1cccc(C=CCO)c1; broken C-C in CCc1cccc(C=CCO)c1 325.2, O-H in O 496.4; formed C-O in CO 384.1, C-H in Cc1cccc(C=CCO)c1 375.7; ΔH 821.6 - 759.8 = 61.8 kJ/mol